# Heats of reaction, computed (isolated molecules, 298.15 K, machine-learned potential, ±0.8 kcal/mol)

{"reaction": "NCc1cc2cccc(CN)c2[nH]1 + ClCl ⇌ NCc1cc2cccc(C(N)Cl)c2[nH]1 + Cl", "type": "chlorination of a saturated carbon", "delta_h_kcal_per_mol": -33.3, "gibbs_energy_of_reaction_kcal_per_mol": -32.4}
{"reaction": "NCc1cc2cccc(CN)c2[nH]1 + ClCl ⇌ NCc1cc2ccc(Cl)c(CN)c2[nH]1 + Cl", "type": "chlorination of the aromatic ring", "delta_h_kcal_per_mol": -29.3, "gibbs_energy_of_reaction_kcal_per_mol": -28.9}
{"reaction": "NCc1cc2cccc(CN)c2[nH]1 + O[N+](=O)[O-] ⇌ NCc1cc2c([N+](=O)[O-])ccc(CN)c2[nH]1 + O", "type": "nitration of the aromatic ring with nitric acid", "delta_h_kcal_per_mol": -33.1, "gibbs_energy_of_reaction_kcal_per_mol": -31.5}
{"reaction": "NCc1cc2cccc(CN)c2[nH]1 + ClCl ⇌ NCc1cc2c(Cl)ccc(CN)c2[nH]1 + Cl", "type": "chlorination of the aromatic ring", "delta_h_kcal_per_mol": -30.8, "gibbs_energy_of_reaction_kcal_per_mol": -30.2}
{"reaction": "NCc1cc2cccc(CN)c2[nH]1 + O[N+](=O)[O-] ⇌ NCc1cc2cc([N+](=O)[O-])cc(CN)c2[nH]1 + O", "type": "nitration of the aromatic ring with nitric acid", "delta_h_kcal_per_mol": -33.7, "gibbs_energy_of_reaction_kcal_per_mol": -32.1}
{"reaction": "NCc1cc2cccc(CN)c2[nH]1 + C ⇌ CN + Cc1cccc2cc(CN)[nH]c12", "type": "exchange of groups with methane", "delta_h_kcal_per_mol": 5.9, "gibbs_energy_of_reaction_kcal_per_mol": 3.5}
{"reaction": "NCc1cc2cccc(CN)c2[nH]1 + ClCl ⇌ NCc1cccc2cc(C(N)Cl)[nH]c12 + Cl", "type": "chlorination of a saturated carbon", "delta_h_kcal_per_mol": -34.8, "gibbs_energy_of_reaction_kcal_per_mol": -33.7}
{"reaction": "NCc1cc2cccc(CN)c2[nH]1 + C ⇌ CN + Cc1cc2cccc(CN)c2[nH]1", "type": "exchange of groups with methane", "delta_h_kcal_per_mol": 4.4, "gibbs_energy_of_reaction_kcal_per_mol": 2.4}
{"reaction": "NCc1cc2cccc(Cc3ccccc3)c2[nH]1 + ClCl ⇌ NCc1cc2cccc(Cc3ccc(Cl)cc3)c2[nH]1 + Cl", "type": "chlorination of the aromatic ring", "delta_h_kcal_per_mol": -29.2, "gibbs_energy_of_reaction_kcal_per_mol": -28.6}
{"reaction": "NCc1cc2cccc(Cc3ccccc3)c2[nH]1 + ClCl ⇌ NCc1cc2cccc(Cc3ccccc3Cl)c2[nH]1 + Cl", "type": "chlorination of the aromatic ring", "delta_h_kcal_per_mol": -29.6, "gibbs_energy_of_reaction_kcal_per_mol": -28.7}
{"reaction": "NCc1cc2cccc(Cc3ccccc3)c2[nH]1 + ClCl ⇌ NCc1cc2cccc(C(Cl)c3ccccc3)c2[nH]1 + Cl", "type": "chlorination of a saturated carbon", "delta_h_kcal_per_mol": -28.3, "gibbs_energy_of_reaction_kcal_per_mol": -27.5}
{"reaction": "NCc1cc2cccc(Cc3ccccc3)c2[nH]1 + C ⇌ Cc1cccc2cc(CN)[nH]c12 + Cc1ccccc1", "type": "exchange of groups with methane", "delta_h_kcal_per_mol": 4.2, "gibbs_energy_of_reaction_kcal_per_mol": 0.3}
{"reaction": "NCc1cc2cccc(Cc3ccccc3)c2[nH]1 + ClCl ⇌ NC(Cl)c1cc2cccc(Cc3ccccc3)c2[nH]1 + Cl", "type": "chlorination of a saturated carbon", "delta_h_kcal_per_mol": -33.4, "gibbs_energy_of_reaction_kcal_per_mol": -32.5}
{"reaction": "NCc1cc2cccc(Cc3ccccc3)c2[nH]1 + O[N+](=O)[O-] ⇌ NCc1cc2ccc([N+](=O)[O-])c(Cc3ccccc3)c2[nH]1 + O", "type": "nitration of the aromatic ring with nitric acid", "delta_h_kcal_per_mol": -29.4, "gibbs_energy_of_reaction_kcal_per_mol": -27.8}
{"reaction": "NCc1cc2cccc(Cc3ccccc3)c2[nH]1 + C ⇌ CN + Cc1cc2cccc(Cc3ccccc3)c2[nH]1", "type": "exchange of groups with methane", "delta_h_kcal_per_mol": 5.2, "gibbs_energy_of_reaction_kcal_per_mol": 2.8}
{"reaction": "NCc1cc2cccc(Cc3ccccc3)c2[nH]1 + O[N+](=O)[O-] ⇌ NCc1cc2cccc(Cc3ccccc3[N+](=O)[O-])c2[nH]1 + O", "type": "nitration of the aromatic ring with nitric acid", "delta_h_kcal_per_mol": -29.1, "gibbs_energy_of_reaction_kcal_per_mol": -27.1}
{"reaction": "NCc1cc2cccc(Cl)c2[nH]1 + ClCl ⇌ NCc1cc2cc(Cl)cc(Cl)c2[nH]1 + Cl", "type": "chlorination of the aromatic ring", "delta_h_kcal_per_mol": -28.9, "gibbs_energy_of_reaction_kcal_per_mol": -28.4}
{"reaction": "NCc1cc2cccc(Cl)c2[nH]1 + ClCl ⇌ NCc1cc2c(Cl)ccc(Cl)c2[nH]1 + Cl", "type": "chlorination of the aromatic ring", "delta_h_kcal_per_mol": -30.0, "gibbs_energy_of_reaction_kcal_per_mol": -29.5}
{"reaction": "NCc1cc2cccc(Cl)c2[nH]1 + ClCl ⇌ NC(Cl)c1cc2cccc(Cl)c2[nH]1 + Cl", "type": "chlorination of a saturated carbon", "delta_h_kcal_per_mol": -33.4, "gibbs_energy_of_reaction_kcal_per_mol": -32.5}
{"reaction": "NCc1cc2cccc(Cl)c2[nH]1 + C ⇌ CN + Cc1cc2cccc(Cl)c2[nH]1", "type": "exchange of groups with methane", "delta_h_kcal_per_mol": 5.2, "gibbs_energy_of_reaction_kcal_per_mol": 2.9}
{"reaction": "NCc1cc2cccc(Cl)c2[nH]1 + O[N+](=O)[O-] ⇌ NCc1[nH]c2c(Cl)cccc2c1[N+](=O)[O-] + O", "type": "nitration of the aromatic ring with nitric acid", "delta_h_kcal_per_mol": -32.4, "gibbs_energy_of_reaction_kcal_per_mol": -30.7}
{"reaction": "NCc1cc2cccc(Cl)c2[nH]1 + O[N+](=O)[O-] ⇌ NCc1cc2ccc([N+](=O)[O-])c(Cl)c2[nH]1 + O", "type": "nitration of the aromatic ring with nitric acid", "delta_h_kcal_per_mol": -25.3, "gibbs_energy_of_reaction_kcal_per_mol": -23.8}
{"reaction": "NCc1cc2cccc(N)c2[nH]1 + ClCl ⇌ Nc1cccc2cc(C(N)Cl)[nH]c12 + Cl", "type": "chlorination of a saturated carbon", "delta_h_kcal_per_mol": -33.6, "gibbs_energy_of_reaction_kcal_per_mol": -32.9}
{"reaction": "NCc1cc2cccc(N)c2[nH]1 + ClCl ⇌ NCc1cc2c(Cl)ccc(N)c2[nH]1 + Cl", "type": "chlorination of the aromatic ring", "delta_h_kcal_per_mol": -30.3, "gibbs_energy_of_reaction_kcal_per_mol": -29.9}
{"reaction": "NCc1cc2cccc(N)c2[nH]1 + ClCl ⇌ NCc1cc2ccc(Cl)c(N)c2[nH]1 + Cl", "type": "chlorination of the aromatic ring", "delta_h_kcal_per_mol": -30.5, "gibbs_energy_of_reaction_kcal_per_mol": -30.0}
{"reaction": "NCc1cc2cccc(N)c2[nH]1 + C ⇌ CN + Cc1cc2cccc(N)c2[nH]1", "type": "exchange of groups with methane", "delta_h_kcal_per_mol": 5.6, "gibbs_energy_of_reaction_kcal_per_mol": 3.2}
{"reaction": "NCc1cc2cccc(N)c2[nH]1 + O[N+](=O)[O-] ⇌ NCc1[nH]c2c(N)cccc2c1[N+](=O)[O-] + O", "type": "nitration of the aromatic ring with nitric acid", "delta_h_kcal_per_mol": -33.0, "gibbs_energy_of_reaction_kcal_per_mol": -31.5}
{"reaction": "NCc1cc2cccc(N)c2[nH]1 + O[N+](=O)[O-] ⇌ NCc1cc2c([N+](=O)[O-])ccc(N)c2[nH]1 + O", "type": "nitration of the aromatic ring with nitric acid", "delta_h_kcal_per_mol": -33.5, "gibbs_energy_of_reaction_kcal_per_mol": -32.1}
{"reaction": "NCc1cc2cccc(S)c2[nH]1 + O[N+](=O)[O-] ⇌ NCc1cc2cc([N+](=O)[O-])cc(S)c2[nH]1 + O", "type": "nitration of the aromatic ring with nitric acid", "delta_h_kcal_per_mol": -32.0, "gibbs_energy_of_reaction_kcal_per_mol": -30.6}
{"reaction": "NCc1cc2cccc(S)c2[nH]1 + O[N+](=O)[O-] ⇌ NCc1cc2ccc([N+](=O)[O-])c(S)c2[nH]1 + O", "type": "nitration of the aromatic ring with nitric acid", "delta_h_kcal_per_mol": -29.2, "gibbs_energy_of_reaction_kcal_per_mol": -27.2}
{"reaction": "NCc1cc2cccc(S)c2[nH]1 + ClCl ⇌ NCc1cc2cc(Cl)cc(S)c2[nH]1 + Cl", "type": "chlorination of the aromatic ring", "delta_h_kcal_per_mol": -29.1, "gibbs_energy_of_reaction_kcal_per_mol": -28.7}
{"reaction": "NCc1cc2cccc(S)c2[nH]1 + ClCl ⇌ NCc1cc2c(Cl)ccc(S)c2[nH]1 + Cl", "type": "chlorination of the aromatic ring", "delta_h_kcal_per_mol": -30.4, "gibbs_energy_of_reaction_kcal_per_mol": -29.9}
{"reaction": "NCc1cc2cccc(S)c2[nH]1 + ClCl ⇌ NC(Cl)c1cc2cccc(S)c2[nH]1 + Cl", "type": "chlorination of a saturated carbon", "delta_h_kcal_per_mol": -33.7, "gibbs_energy_of_reaction_kcal_per_mol": -32.8}
{"reaction": "NCc1cc2cccc(S)c2[nH]1 + C ⇌ CN + Cc1cc2cccc(S)c2[nH]1", "type": "exchange of groups with methane", "delta_h_kcal_per_mol": 5.0, "gibbs_energy_of_reaction_kcal_per_mol": 2.9}
{"reaction": "NCc1cccc2cc(-c3ccccc3)[nH]c12 + ClCl ⇌ NCc1ccc(Cl)c2cc(-c3ccccc3)[nH]c12 + Cl", "type": "chlorination of the aromatic ring", "delta_h_kcal_per_mol": -30.6, "gibbs_energy_of_reaction_kcal_per_mol": -30.1}
{"reaction": "NCc1cccc2cc(-c3ccccc3)[nH]c12 + C ⇌ CN + Cc1cccc2cc(-c3ccccc3)[nH]c12", "type": "exchange of groups with methane", "delta_h_kcal_per_mol": 7.2, "gibbs_energy_of_reaction_kcal_per_mol": 4.5}
{"reaction": "NCc1cccc2cc(-c3ccccc3)[nH]c12 + ClCl ⇌ NC(Cl)c1cccc2cc(-c3ccccc3)[nH]c12 + Cl", "type": "chlorination of a saturated carbon", "delta_h_kcal_per_mol": -32.9, "gibbs_energy_of_reaction_kcal_per_mol": -32.1}
{"reaction": "NCc1cccc2cc(-c3ccccc3)[nH]c12 + O[N+](=O)[O-] ⇌ NCc1cccc2cc(-c3ccccc3[N+](=O)[O-])[nH]c12 + O", "type": "nitration of the aromatic ring with nitric acid", "delta_h_kcal_per_mol": -25.3, "gibbs_energy_of_reaction_kcal_per_mol": -23.5}
{"reaction": "NCc1cccc2cc(-c3ccccc3)[nH]c12 + ClCl ⇌ NCc1cccc2cc(-c3cccc(Cl)c3)[nH]c12 + Cl", "type": "chlorination of the aromatic ring", "delta_h_kcal_per_mol": -29.3, "gibbs_energy_of_reaction_kcal_per_mol": -28.6}
{"reaction": "NCc1cccc2cc(-c3ccccc3)[nH]c12 + O[N+](=O)[O-] ⇌ NCc1cccc2cc(-c3ccc([N+](=O)[O-])cc3)[nH]c12 + O", "type": "nitration of the aromatic ring with nitric acid", "delta_h_kcal_per_mol": -30.8, "gibbs_energy_of_reaction_kcal_per_mol": -29.3}
{"reaction": "NCc1cccc2cc(C(=O)O)[nH]c12 + CN ⇌ CNC(=O)c1cc2cccc(CN)c2[nH]1 + O", "type": "condensation of the acid with methylamine", "delta_h_kcal_per_mol": -6.8, "gibbs_energy_of_reaction_kcal_per_mol": -6.6}
{"reaction": "NCc1cccc2cc(C(=O)O)[nH]c12 + O[N+](=O)[O-] ⇌ NCc1ccc([N+](=O)[O-])c2cc(C(=O)O)[nH]c12 + O", "type": "nitration of the aromatic ring with nitric acid", "delta_h_kcal_per_mol": -30.8, "gibbs_energy_of_reaction_kcal_per_mol": -29.3}
{"reaction": "NCc1cccc2cc(C(=O)O)[nH]c12 + ClCl ⇌ NCc1c(Cl)ccc2cc(C(=O)O)[nH]c12 + Cl", "type": "chlorination of the aromatic ring", "delta_h_kcal_per_mol": -28.9, "gibbs_energy_of_reaction_kcal_per_mol": -28.5}
{"reaction": "NCc1cccc2cc(C(=O)O)[nH]c12 ⇌ NCc1cccc2cc[nH]c12 + O=C=O", "type": "loss of carbon dioxide", "delta_h_kcal_per_mol": -1.9, "gibbs_energy_of_reaction_kcal_per_mol": -12.5}
{"reaction": "NCc1cccc2cc(C(=O)O)[nH]c12 + C ⇌ Cc1cc2cccc(CN)c2[nH]1 + O=CO", "type": "exchange of groups with methane", "delta_h_kcal_per_mol": 10.4, "gibbs_energy_of_reaction_kcal_per_mol": 8.1}
{"reaction": "NCc1cccc2cc(C(=O)O)[nH]c12 + ClCl ⇌ NCc1cc(Cl)cc2cc(C(=O)O)[nH]c12 + Cl", "type": "chlorination of the aromatic ring", "delta_h_kcal_per_mol": -29.3, "gibbs_energy_of_reaction_kcal_per_mol": -28.8}
{"reaction": "NCc1cccc2cc(C(=O)O)[nH]c12 + O[N+](=O)[O-] ⇌ NCc1c([N+](=O)[O-])ccc2cc(C(=O)O)[nH]c12 + O", "type": "nitration of the aromatic ring with nitric acid", "delta_h_kcal_per_mol": -28.3, "gibbs_energy_of_reaction_kcal_per_mol": -26.7}
{"reaction": "NCc1cccc2cc(C(F)(F)F)[nH]c12 + C ⇌ Cc1cc2cccc(CN)c2[nH]1 + FC(F)F", "type": "exchange of groups with methane", "delta_h_kcal_per_mol": 3.5, "gibbs_energy_of_reaction_kcal_per_mol": 1.4}
{"reaction": "NCc1cccc2cc(C(F)(F)F)[nH]c12 + O[N+](=O)[O-] ⇌ NCc1cc([N+](=O)[O-])cc2cc(C(F)(F)F)[nH]c12 + O", "type": "nitration of the aromatic ring with nitric acid", "delta_h_kcal_per_mol": -31.8, "gibbs_energy_of_reaction_kcal_per_mol": -30.3}
{"reaction": "NCc1cccc2cc(C(F)(F)F)[nH]c12 + O[N+](=O)[O-] ⇌ NCc1c([N+](=O)[O-])ccc2cc(C(F)(F)F)[nH]c12 + O", "type": "nitration of the aromatic ring with nitric acid", "delta_h_kcal_per_mol": -28.3, "gibbs_energy_of_reaction_kcal_per_mol": -26.5}
{"reaction": "NCc1cccc2cc(C(F)(F)F)[nH]c12 + C ⇌ CN + Cc1cccc2cc(C(F)(F)F)[nH]c12", "type": "exchange of groups with methane", "delta_h_kcal_per_mol": 7.3, "gibbs_energy_of_reaction_kcal_per_mol": 4.6}
{"reaction": "NCc1cccc2cc(C(F)(F)F)[nH]c12 + ClCl ⇌ NC(Cl)c1cccc2cc(C(F)(F)F)[nH]c12 + Cl", "type": "chlorination of a saturated carbon", "delta_h_kcal_per_mol": -32.5, "gibbs_energy_of_reaction_kcal_per_mol": -31.7}
{"reaction": "NCc1cccc2cc(C(F)(F)F)[nH]c12 + ClCl ⇌ NCc1cc(Cl)cc2cc(C(F)(F)F)[nH]c12 + Cl", "type": "chlorination of the aromatic ring", "delta_h_kcal_per_mol": -29.1, "gibbs_energy_of_reaction_kcal_per_mol": -28.7}
{"reaction": "NCc1cccc2cc(C(F)(F)F)[nH]c12 + ClCl ⇌ NCc1ccc(Cl)c2cc(C(F)(F)F)[nH]c12 + Cl", "type": "chlorination of the aromatic ring", "delta_h_kcal_per_mol": -29.9, "gibbs_energy_of_reaction_kcal_per_mol": -29.4}
{"reaction": "NCc1cccc2cc(C(N)=O)[nH]c12 + ClCl ⇌ NCc1cc(Cl)cc2cc(C(N)=O)[nH]c12 + Cl", "type": "chlorination of the aromatic ring", "delta_h_kcal_per_mol": -29.4, "gibbs_energy_of_reaction_kcal_per_mol": -29.0}
{"reaction": "NCc1cccc2cc(C(N)=O)[nH]c12 + C ⇌ Cc1cc2cccc(CN)c2[nH]1 + NC=O", "type": "exchange of groups with methane", "delta_h_kcal_per_mol": 9.9, "gibbs_energy_of_reaction_kcal_per_mol": 7.5}
{"reaction": "NCc1cccc2cc(C(N)=O)[nH]c12 + C ⇌ CN + Cc1cccc2cc(C(N)=O)[nH]c12", "type": "exchange of groups with methane", "delta_h_kcal_per_mol": 5.9, "gibbs_energy_of_reaction_kcal_per_mol": 2.9}
{"reaction": "NCc1cccc2cc(C(N)=O)[nH]c12 + O[N+](=O)[O-] ⇌ NCc1cccc2c([N+](=O)[O-])c(C(N)=O)[nH]c12 + O", "type": "nitration of the aromatic ring with nitric acid", "delta_h_kcal_per_mol": -31.6, "gibbs_energy_of_reaction_kcal_per_mol": -29.2}
{"reaction": "NCc1cccc2cc(C(N)=O)[nH]c12 + O[N+](=O)[O-] ⇌ NCc1cc([N+](=O)[O-])cc2cc(C(N)=O)[nH]c12 + O", "type": "nitration of the aromatic ring with nitric acid", "delta_h_kcal_per_mol": -32.5, "gibbs_energy_of_reaction_kcal_per_mol": -31.6}
{"reaction": "NCc1cccc2cc(C(N)=O)[nH]c12 + ClCl ⇌ NCc1cccc2c(Cl)c(C(N)=O)[nH]c12 + Cl", "type": "chlorination of the aromatic ring", "delta_h_kcal_per_mol": -28.9, "gibbs_energy_of_reaction_kcal_per_mol": -28.3}
{"reaction": "NCc1cccc2cc(C(N)=O)[nH]c12 + O ⇌ N + NCc1cccc2cc(C(=O)O)[nH]c12", "type": "hydrolysis of the C(=O)-N bond", "delta_h_kcal_per_mol": 1.1, "gibbs_energy_of_reaction_kcal_per_mol": 1.6}
{"reaction": "NCc1cccc2cc(C3CC3)[nH]c12 + [H][H] ⇌ CC(C)c1cc2cccc(CN)c2[nH]1", "type": "opening of the three-membered ring with hydrogen", "delta_h_kcal_per_mol": -37.1, "gibbs_energy_of_reaction_kcal_per_mol": -29.1}
{"reaction": "NCc1cccc2cc(C3CC3)[nH]c12 + ClCl ⇌ NCc1cc(Cl)cc2cc(C3CC3)[nH]c12 + Cl", "type": "chlorination of the aromatic ring", "delta_h_kcal_per_mol": -29.8, "gibbs_energy_of_reaction_kcal_per_mol": -29.4}
{"reaction": "NCc1cccc2cc(C3CC3)[nH]c12 + ClCl ⇌ NCc1cccc2cc(C3CC3Cl)[nH]c12 + Cl", "type": "chlorination of a saturated carbon", "delta_h_kcal_per_mol": -28.4, "gibbs_energy_of_reaction_kcal_per_mol": -27.7}
{"reaction": "NCc1cccc2cc(C3CC3)[nH]c12 + O[N+](=O)[O-] ⇌ NCc1cccc2c([N+](=O)[O-])c(C3CC3)[nH]c12 + O", "type": "nitration of the aromatic ring with nitric acid", "delta_h_kcal_per_mol": -32.7, "gibbs_energy_of_reaction_kcal_per_mol": -31.0}
{"reaction": "NCc1cccc2cc(C3CC3)[nH]c12 + ClCl ⇌ NC(Cl)c1cccc2cc(C3CC3)[nH]c12 + Cl", "type": "chlorination of a saturated carbon", "delta_h_kcal_per_mol": -33.0, "gibbs_energy_of_reaction_kcal_per_mol": -32.2}
{"reaction": "NCc1cccc2cc(C3CC3)[nH]c12 + ClCl ⇌ NCc1c(Cl)ccc2cc(C3CC3)[nH]c12 + Cl", "type": "chlorination of the aromatic ring", "delta_h_kcal_per_mol": -29.2, "gibbs_energy_of_reaction_kcal_per_mol": -28.8}
{"reaction": "NCc1cccc2cc(C3CC3)[nH]c12 + [H][H] ⇌ CCCc1cc2cccc(CN)c2[nH]1", "type": "opening of the three-membered ring with hydrogen", "delta_h_kcal_per_mol": -36.2, "gibbs_energy_of_reaction_kcal_per_mol": -28.3}
{"reaction": "NCc1cccc2cc(C3CC3)[nH]c12 + O[N+](=O)[O-] ⇌ NCc1c([N+](=O)[O-])ccc2cc(C3CC3)[nH]c12 + O", "type": "nitration of the aromatic ring with nitric acid", "delta_h_kcal_per_mol": -29.8, "gibbs_energy_of_reaction_kcal_per_mol": -28.1}
{"reaction": "NCc1cccc2cc(CO)[nH]c12 + ClCl ⇌ NCc1ccc(Cl)c2cc(CO)[nH]c12 + Cl", "type": "chlorination of the aromatic ring", "delta_h_kcal_per_mol": -30.7, "gibbs_energy_of_reaction_kcal_per_mol": -30.2}
{"reaction": "NCc1cccc2cc(CO)[nH]c12 + O[N+](=O)[O-] ⇌ NCc1ccc([N+](=O)[O-])c2cc(CO)[nH]c12 + O", "type": "nitration of the aromatic ring with nitric acid", "delta_h_kcal_per_mol": -32.4, "gibbs_energy_of_reaction_kcal_per_mol": -30.8}
{"reaction": "NCc1cccc2cc(CO)[nH]c12 + O[N+](=O)[O-] ⇌ NCc1cc([N+](=O)[O-])cc2cc(CO)[nH]c12 + O", "type": "nitration of the aromatic ring with nitric acid", "delta_h_kcal_per_mol": -33.0, "gibbs_energy_of_reaction_kcal_per_mol": -31.5}
{"reaction": "NCc1cccc2cc(CO)[nH]c12 + C ⇌ CO + Cc1cc2cccc(CN)c2[nH]1", "type": "exchange of groups with methane", "delta_h_kcal_per_mol": 4.8, "gibbs_energy_of_reaction_kcal_per_mol": 2.8}
{"reaction": "NCc1cccc2cc(CO)[nH]c12 + ClCl ⇌ NCc1cc(Cl)cc2cc(CO)[nH]c12 + Cl", "type": "chlorination of the aromatic ring", "delta_h_kcal_per_mol": -29.6, "gibbs_energy_of_reaction_kcal_per_mol": -29.2}
{"reaction": "NCc1cccc2cc(CO)[nH]c12 ⇌ NCc1cccc2cc(C=O)[nH]c12 + [H][H]", "type": "loss of hydrogen from the alcohol", "delta_h_kcal_per_mol": 12.5, "gibbs_energy_of_reaction_kcal_per_mol": 4.2}
{"reaction": "NCc1cccc2cc(CO)[nH]c12 + ClCl ⇌ NC(Cl)c1cccc2cc(CO)[nH]c12 + Cl", "type": "chlorination of a saturated carbon", "delta_h_kcal_per_mol": -32.9, "gibbs_energy_of_reaction_kcal_per_mol": -32.2}
{"reaction": "NCc1cccc2cc(CO)[nH]c12 + ClCl ⇌ NCc1cccc2cc(C(O)Cl)[nH]c12 + Cl", "type": "chlorination of a saturated carbon", "delta_h_kcal_per_mol": -31.9, "gibbs_energy_of_reaction_kcal_per_mol": -30.8}
{"reaction": "NCc1cccc2cc(Cl)[nH]c12 + O[N+](=O)[O-] ⇌ NCc1cccc2c([N+](=O)[O-])c(Cl)[nH]c12 + O", "type": "nitration of the aromatic ring with nitric acid", "delta_h_kcal_per_mol": -28.2, "gibbs_energy_of_reaction_kcal_per_mol": -26.7}
{"reaction": "NCc1cccc2cc(Cl)[nH]c12 + O[N+](=O)[O-] ⇌ NCc1ccc([N+](=O)[O-])c2cc(Cl)[nH]c12 + O", "type": "nitration of the aromatic ring with nitric acid", "delta_h_kcal_per_mol": -31.5, "gibbs_energy_of_reaction_kcal_per_mol": -30.1}
{"reaction": "NCc1cccc2cc(Cl)[nH]c12 + ClCl ⇌ NCc1cccc2c(Cl)c(Cl)[nH]c12 + Cl", "type": "chlorination of the aromatic ring", "delta_h_kcal_per_mol": -26.9, "gibbs_energy_of_reaction_kcal_per_mol": -26.6}
{"reaction": "NCc1cccc2cc(Cl)[nH]c12 + ClCl ⇌ NCc1c(Cl)ccc2cc(Cl)[nH]c12 + Cl", "type": "chlorination of the aromatic ring", "delta_h_kcal_per_mol": -29.0, "gibbs_energy_of_reaction_kcal_per_mol": -28.6}
{"reaction": "NCc1cccc2cc(Cl)[nH]c12 + ClCl ⇌ NC(Cl)c1cccc2cc(Cl)[nH]c12 + Cl", "type": "chlorination of a saturated carbon", "delta_h_kcal_per_mol": -32.6, "gibbs_energy_of_reaction_kcal_per_mol": -31.8}
{"reaction": "NCc1cccc2cc(Cl)[nH]c12 + C ⇌ CN + Cc1cccc2cc(Cl)[nH]c12", "type": "exchange of groups with methane", "delta_h_kcal_per_mol": 7.1, "gibbs_energy_of_reaction_kcal_per_mol": 4.4}